Conformers, calculated (gas phase, atoms numbered as in the SMILES, hydrogens last, from a machine-learned potential, ±0.1 kcal/mol)

**C=C(C)C/C(=N\O)[N+](=O)[O-]**

{"conformer": "1", "shape": "C1-C2-C4-C5 -108°; C2-C4-C5-N6 -105°; C5-N6-O7-H18 -178°; C4-C5-N8-O9 -150°", "delta_e_kcal_per_mol": 0.00}
{"conformer": "2", "shape": "C1-C2-C4-C5 10°; C2-C4-C5-N6 -105°; C5-N6-O7-H18 -179°; C4-C5-N8-O9 -153°", "delta_e_kcal_per_mol": 0.19}
{"conformer": "3", "shape": "C1-C2-C4-C5 -117°; C2-C4-C5-N6 89°; C5-N6-O7-H18 179°; C4-C5-N8-O9 -14°", "delta_e_kcal_per_mol": 0.69}

18
C=C(C)C/C(=N\O)[N+](=O)[O-] conformer 1, 0.00 kcal/mol
C -0.749 2.145 0.149
C -0.125 1.027 0.518
C -0.347 0.358 1.840
C 0.851 0.342 -0.412
C 0.265 -0.925 -0.936
N 0.510 -2.134 -0.634
O 1.497 -2.222 0.335
N -0.787 -0.793 -1.971
O -1.654 -1.643 -2.033
O -0.693 0.191 -2.693
H -1.454 2.631 0.809
H -0.574 2.594 -0.819
H 0.579 0.332 2.416
H -1.104 0.880 2.421
H -0.666 -0.677 1.707
H 1.766 0.082 0.118
H 1.092 0.985 -1.254
H 1.594 -3.172 0.440

18
C=C(C)C/C(=N\O)[N+](=O)[O-] conformer 2, 0.19 kcal/mol
C -0.647 0.877 -1.333
C -0.688 -0.319 -0.746
C -1.581 -1.424 -1.220
C 0.168 -0.681 0.446
C 0.866 0.484 1.043
N 2.087 0.830 0.976
O 2.822 -0.060 0.213
N 0.047 1.416 1.853
O 0.396 2.577 1.937
O -0.941 0.924 2.381
H -1.272 1.092 -2.188
H 0.003 1.670 -0.988
H -2.289 -1.706 -0.439
H -2.140 -1.126 -2.104
H -0.998 -2.314 -1.462
H 0.920 -1.413 0.151
H -0.460 -1.135 1.213
H 3.707 0.309 0.267

18
C=C(C)C/C(=N\O)[N+](=O)[O-] conformer 3, 0.69 kcal/mol
C 0.936 2.035 -0.321
C 0.008 1.080 -0.390
C -0.677 0.702 -1.668
C -0.405 0.322 0.853
C -0.077 -1.130 0.748
N 0.997 -1.727 1.078
O 1.922 -0.839 1.589
N -1.099 -2.051 0.192
O -2.233 -1.595 0.106
O -0.761 -3.169 -0.140
H 1.226 2.592 -1.201
H 1.426 2.275 0.611
H -0.446 -0.327 -1.950
H -1.761 0.765 -1.564
H -0.362 1.351 -2.482
H -1.477 0.416 1.011
H 0.123 0.714 1.719
H 2.659 -1.415 1.810

**O=[N+]([O-])/C=C/Cc1ccco1**

{"conformer": "1", "shape": "O1-N2-C4-C5 0°; C4-C5-C6-C7 2°; C5-C6-C7-C8 -106°", "delta_e_kcal_per_mol": 0.00}
{"conformer": "2", "shape": "O1-N2-C4-C5 180°; C4-C5-C6-C7 -119°; C5-C6-C7-C8 -113°", "delta_e_kcal_per_mol": 0.44}
{"conformer": "3", "shape": "O1-N2-C4-C5 -178°; C4-C5-C6-C7 120°; C5-C6-C7-C8 -15°", "delta_e_kcal_per_mol": 0.51}
{"conformer": "4", "shape": "O1-N2-C4-C5 -179°; C4-C5-C6-C7 125°; C5-C6-C7-C8 -112°", "delta_e_kcal_per_mol": 0.64}

18
O=[N+]([O-])/C=C/Cc1ccco1 conformer 1, 0.00 kcal/mol
O -0.795 3.940 0.048
N -0.691 3.041 -0.774
O -0.831 3.174 -1.983
C -0.379 1.693 -0.320
C -0.214 1.442 0.972
C 0.096 0.085 1.529
C 0.253 -0.987 0.515
C -0.527 -2.028 0.131
C 0.171 -2.686 -0.934
C 1.318 -1.991 -1.113
O 1.388 -0.949 -0.239
H -0.308 0.991 -1.133
H -0.312 2.265 1.668
H -0.704 -0.200 2.214
H 1.003 0.159 2.134
H -1.480 -2.294 0.553
H -0.140 -3.556 -1.485
H 2.151 -2.099 -1.782

18
O=[N+]([O-])/C=C/Cc1ccco1 conformer 2, 0.44 kcal/mol
O 0.345 -2.569 3.710
N -0.361 -1.917 2.950
O -1.415 -1.381 3.256
C 0.127 -1.795 1.584
C -0.562 -1.118 0.675
C -0.099 -0.955 -0.740
C 0.105 0.477 -1.089
C -0.522 1.330 -1.937
C 0.147 2.591 -1.808
C 1.125 2.401 -0.891
O 1.116 1.118 -0.439
H 1.067 -2.301 1.439
H -1.490 -0.648 0.972
H -0.855 -1.357 -1.415
H 0.823 -1.515 -0.902
H -1.355 1.091 -2.574
H -0.071 3.507 -2.326
H 1.875 3.042 -0.467

18
O=[N+]([O-])/C=C/Cc1ccco1 conformer 3, 0.51 kcal/mol
O 2.821 2.719 2.264
N 2.162 1.687 2.224
O 2.403 0.673 2.861
C 1.010 1.709 1.333
C 0.208 0.657 1.236
C -0.984 0.627 0.339
C -0.869 -0.463 -0.670
C 0.162 -1.229 -1.105
C -0.380 -2.095 -2.112
C -1.693 -1.783 -2.206
O -2.013 -0.789 -1.331
H 0.918 2.645 0.807
H 0.434 -0.221 1.828
H -1.118 1.591 -0.156
H -1.880 0.449 0.939
H 1.180 -1.181 -0.759
H 0.139 -2.845 -2.681
H -2.500 -2.153 -2.810

18
O=[N+]([O-])/C=C/Cc1ccco1 conformer 4, 0.64 kcal/mol
O 1.370 -1.275 4.163
N 1.629 -0.819 3.056
O 2.581 -0.099 2.796
C 0.708 -1.190 1.991
C 0.901 -0.769 0.749
C -0.019 -1.124 -0.380
C -0.534 0.088 -1.074
C -1.760 0.656 -1.173
C -1.595 1.832 -1.976
C -0.281 1.885 -2.295
O 0.386 0.828 -1.754
H -0.094 -1.815 2.347
H 1.754 -0.138 0.539
H 0.526 -1.742 -1.098
H -0.865 -1.706 -0.017
H -2.668 0.284 -0.732
H -2.351 2.536 -2.273
H 0.313 2.568 -2.871